Conformers, calculated (isolated molecules, atoms numbered as in the SMILES, hydrogens last, machine-learned potential, ±0.4 kJ/mol):

NS(=O)(=O)[C@@H]1[C@@H]2CCOCCC[C@@H]2[C@H]1S(=O)(=O)N[C@@H]1C[C@@H]1B(O)O

conformer: shape | ΔE (kJ/mol)
1: H25-N1-S2-O3 161°; N1-S2-C5-C6 -79°; C13-C14-S15-O16 67°; C14-S15-N18-C19 -159°; S15-N18-C19-C20 146°; hydrogen bond N18-H···O4 2.00 Å; hydrogen bond O24-H···O4 1.97 Å | 0.0
2: H25-N1-S2-O3 -131°; N1-S2-C5-C6 172°; C13-C14-S15-O16 -71°; C14-S15-N18-C19 -73°; S15-N18-C19-C20 -72° | 2.4
3: H25-N1-S2-O3 61°; N1-S2-C5-C6 -179°; C13-C14-S15-O16 168°; C14-S15-N18-C19 125°; S15-N18-C19-C20 -80°; hydrogen bond N1-H···O16 2.18 Å | 3.7
4: H25-N1-S2-O3 -2°; N1-S2-C5-C6 -55°; C13-C14-S15-O16 55°; C14-S15-N18-C19 -154°; S15-N18-C19-C20 161°; hydrogen bond O24-H···O16 1.82 Å | 13.9
5: H25-N1-S2-O3 3°; N1-S2-C5-C6 54°; C13-C14-S15-O16 60°; C14-S15-N18-C19 -68°; S15-N18-C19-C20 -65° | 16.0

CC(C)C[C@@H](CO)c1ccc(N)cc1

1: C1-C2-C4-C5 178°; C2-C4-C5-C6 179°; C4-C5-C6-O7 65°; C5-C6-O7-H27 64°; C4-C5-C8-C9 -43° | 0.0
2: C1-C2-C4-C5 179°; C2-C4-C5-C6 59°; C4-C5-C6-O7 -179°; C5-C6-O7-H27 -53°; C4-C5-C8-C9 122° | 1.5
3: C1-C2-C4-C5 69°; C2-C4-C5-C6 162°; C4-C5-C6-O7 -176°; C5-C6-O7-H27 -54°; C4-C5-C8-C9 -52° | 2.9
4: C1-C2-C4-C5 -52°; C2-C4-C5-C6 170°; C4-C5-C6-O7 -176°; C5-C6-O7-H27 -54°; C4-C5-C8-C9 127° | 5.0
5: C1-C2-C4-C5 -60°; C2-C4-C5-C6 180°; C4-C5-C6-O7 -170°; C5-C6-O7-H27 -173°; C4-C5-C8-C9 127° | 6.3

CC(=O)OC[C@@H](Cl)C(=O)O

1: C1-C2-O4-C5 179°; C2-O4-C5-C6 -79°; O4-C5-C6-Cl7 -175°; C5-C6-C8-O9 120°; C6-C8-O10-H17 179° | 0.0
2: C1-C2-O4-C5 180°; C2-O4-C5-C6 76°; O4-C5-C6-Cl7 60°; C5-C6-C8-O9 -15°; C6-C8-O10-H17 178° | 0.7
3: C1-C2-O4-C5 -178°; C2-O4-C5-C6 177°; O4-C5-C6-Cl7 175°; C5-C6-C8-O9 -27°; C6-C8-O10-H17 177° | 1.8
4: C1-C2-O4-C5 -175°; C2-O4-C5-C6 93°; O4-C5-C6-Cl7 171°; C5-C6-C8-O9 95°; C6-C8-O10-H17 173° | 2.4
5: C1-C2-O4-C5 -180°; C2-O4-C5-C6 179°; O4-C5-C6-Cl7 -179°; C5-C6-C8-O9 132°; C6-C8-O10-H17 -179° | 3.3

Cc1ccc(CC(=O)N(C)CS)cc1

1: C4-C5-C6-C7 132°; C5-C6-C7-O8 103°; C6-C7-N9-C10 177°; C7-N9-C11-S12 99°; N9-C11-S12-H27 -75° | 0.0
2: C4-C5-C6-C7 137°; C5-C6-C7-O8 101°; C6-C7-N9-C10 17°; C7-N9-C11-S12 -79°; N9-C11-S12-H27 72° | 0.4
3: C4-C5-C6-C7 134°; C5-C6-C7-O8 99°; C6-C7-N9-C10 17°; C7-N9-C11-S12 -80°; N9-C11-S12-H27 73° | 0.5
4: C4-C5-C6-C7 143°; C5-C6-C7-O8 113°; C6-C7-N9-C10 -17°; C7-N9-C11-S12 81°; N9-C11-S12-H27 -72° | 2.2
5: C4-C5-C6-C7 41°; C5-C6-C7-O8 -105°; C6-C7-N9-C10 -13°; C7-N9-C11-S12 85°; N9-C11-S12-H27 79° | 6.2